# Calculated electron affinities of radicals (gas phase, 298.15 K, ±1.9 kJ/mol)

| radical | anion | electron affinity (kJ/mol) |
| --- | --- | --- |
| [CH2]S(=O)CC(=N)CF | [CH2-]S(=O)CC(=N)CF | 205.5 |
| CS(=O)[CH]C(=N)CF | CS(=O)[CH-]C(=N)CF | 230.4 |
| [O]C1COC(Cl)C1 | [O-]C1COC(Cl)C1 | 238.2 |